# Acidities of O=C(O)C([SiH3])NC(F)F (computed, gas phase, 298.15 K, ±2 kJ/mol)

ion formed	atom	deprotonation enthalpy (kJ/mol)
O=C([O-])C([SiH3])NC(F)F	O	1374.2
O=C(O)C([SiH3])[N-]C(F)F	N	1419.3
O=C(O)[C-]([SiH3])NC(F)F	C	1443.9